**Conformers, computed (gas phase, atoms numbered as in the SMILES, hydrogens last, ±0.4 kJ/mol)**

COC(=O)[C@H]1CCN(OC)C(=O)C1:

conformer: shape | energy above the lowest (kJ/mol)
1: C1-O2-C3-O4 -1°; O2-C3-C5-C6 165°; C7-N8-O9-C10 127° | 0.0
2: C1-O2-C3-O4 -1°; O2-C3-C5-C6 -105°; C7-N8-O9-C10 -127° | 1.8
3: C1-O2-C3-O4 -1°; O2-C3-C5-C6 -172°; C7-N8-O9-C10 -129° | 2.2
4: C1-O2-C3-O4 1°; O2-C3-C5-C6 76°; C7-N8-O9-C10 -127° | 2.6
5: C1-O2-C3-O4 0°; O2-C3-C5-C6 -67°; C7-N8-O9-C10 128° | 3.5

O=C(O)C(=O)CCF:

1: O1-C2-O3-H9 -180°; O1-C2-C4-O5 179°; C2-C4-C6-C7 -166°; C4-C6-C7-F8 70°; hydrogen bond O3-H···O5 2.03 Å | 0.0
2: O1-C2-O3-H9 179°; O1-C2-C4-O5 -176°; C2-C4-C6-C7 66°; C4-C6-C7-F8 58°; hydrogen bond O3-H···O5 2.02 Å | 0.2
3: O1-C2-O3-H9 0°; O1-C2-C4-O5 -179°; C2-C4-C6-C7 180°; C4-C6-C7-F8 180° | 10.2
4: O1-C2-O3-H9 0°; O1-C2-C4-O5 166°; C2-C4-C6-C7 -63°; C4-C6-C7-F8 -57° | 12.1

O=C(N[C@H]1CCc2cnncc21)c1nnns1:

1: O1-C2-N3-C4 -1°; C2-N3-C4-C5 148°; O1-C2-C13-N14 179° | 0.0
2: O1-C2-N3-C4 -1°; C2-N3-C4-C5 167°; O1-C2-C13-N14 179° | 1.7
3: O1-C2-N3-C4 1°; C2-N3-C4-C5 80°; O1-C2-C13-N14 -176° | 1.9
4: O1-C2-N3-C4 1°; C2-N3-C4-C5 -63°; O1-C2-C13-N14 180° | 4.4
5: O1-C2-N3-C4 -179°; C2-N3-C4-C5 91°; O1-C2-C13-N14 169° | 20.6

C=CC#CCCCl:

conformer: shape; energy above the lowest (kJ/mol)
1: C4-C5-C6-Cl7 -180°; 0.0
2: C4-C5-C6-Cl7 180°; 0.2
3: C4-C5-C6-Cl7 -66°; 3.4
4: C4-C5-C6-Cl7 66°; 3.7